**Conformers, calculated (gas phase, atoms numbered as in the SMILES, hydrogens last, machine-learned potential, ±0.1 kcal/mol)**

**C#CCOC(=O)/C=C/c1cccs1**

conformer: shape, relative energy (kcal/mol)
1: C2-C3-O4-C5 -180°; C3-O4-C5-O6 0°; O4-C5-C7-C8 180°; C7-C8-C9-C10 -180°, 0.00
2: C2-C3-O4-C5 82°; C3-O4-C5-O6 2°; O4-C5-C7-C8 -179°; C7-C8-C9-C10 180°, 0.21
3: C2-C3-O4-C5 -179°; C3-O4-C5-O6 0°; O4-C5-C7-C8 0°; C7-C8-C9-C10 179°, 0.55
4: C2-C3-O4-C5 81°; C3-O4-C5-O6 3°; O4-C5-C7-C8 4°; C7-C8-C9-C10 -180°, 0.91
5: C2-C3-O4-C5 -180°; C3-O4-C5-O6 0°; O4-C5-C7-C8 180°; C7-C8-C9-C10 0°, 1.10

**C#CCOC(=O)/C=C\c1cccs1**

1: C2-C3-O4-C5 180°; C3-O4-C5-O6 0°; O4-C5-C7-C8 -180°; C7-C8-C9-C10 -1°, 0.00
2: C2-C3-O4-C5 81°; C3-O4-C5-O6 2°; O4-C5-C7-C8 -179°; C7-C8-C9-C10 -1°, 0.14
3: C2-C3-O4-C5 80°; C3-O4-C5-O6 2°; O4-C5-C7-C8 178°; C7-C8-C9-C10 1°, 0.14